Computed effects of one substituent (isolated molecules, 298.15 K, ±0.5 kcal/mol)

Bond dissociation enthalpy

| substituent | molecule | product | bond dissociation enthalpy (kcal/mol) |
| --- | --- | --- | --- |
| cyclopropyl | SCOc1cccc(C2CC2)c1 | SCOc1cc[c]c(C2CC2)c1 + [H] | 112.3 |
| acetyl | CC(=O)c1cccc(OCS)c1 | CC(=O)c1[c]ccc(OCS)c1 + [H] | 113.0 |
| isopropyl | CC(C)c1cccc(OCS)c1 | CC(C)c1[c]ccc(OCS)c1 + [H] | 113.2 |
| methylthio | CSc1cccc(OCS)c1 | CSc1[c]ccc(OCS)c1 + [H] | 113.5 |
| methyl | Cc1cccc(OCS)c1 | Cc1[c]ccc(OCS)c1 + [H] | 113.5 |
| aminomethyl | NCc1cccc(OCS)c1 | NCc1[c]ccc(OCS)c1 + [H] | 113.5 |
| ethyl | CCc1cccc(OCS)c1 | CCc1[c]ccc(OCS)c1 + [H] | 113.5 |
| phenyl | SCOc1cccc(-c2ccccc2)c1 | SCOc1cc[c]c(-c2ccccc2)c1 + [H] | 113.6 |
| methoxy | COc1cccc(OCS)c1 | COc1[c]ccc(OCS)c1 + [H] | 113.6 |
| H | SCOc1ccccc1 | SCOc1cc[c]cc1 + [H] | 113.7 |
| hydroxymethyl | OCc1cccc(OCS)c1 | OCc1[c]ccc(OCS)c1 + [H] | 113.7 |
| acetamido | CC(=O)Nc1cccc(OCS)c1 | CC(=O)Nc1[c]ccc(OCS)c1 + [H] | 114.1 |
| amino | Nc1cccc(OCS)c1 | Nc1[c]ccc(OCS)c1 + [H] | 114.2 |
| formyl | O=Cc1cccc(OCS)c1 | O=Cc1[c]ccc(OCS)c1 + [H] | 114.4 |
| methoxycarbonyl | COC(=O)c1cccc(OCS)c1 | COC(=O)c1[c]ccc(OCS)c1 + [H] | 114.7 |
| ethynyl | C#Cc1cccc(OCS)c1 | C#Cc1[c]ccc(OCS)c1 + [H] | 114.9 |
| trifluoromethyl | FC(F)(F)c1cccc(OCS)c1 | FC(F)(F)c1[c]ccc(OCS)c1 + [H] | 115.1 |
| acetoxy | CC(=O)Oc1cccc(OCS)c1 | CC(=O)Oc1[c]ccc(OCS)c1 + [H] | 115.7 |
| fluoro | Fc1cccc(OCS)c1 | Fc1[c]ccc(OCS)c1 + [H] | 116.2 |
| nitro | O=[N+]([O-])c1cccc(OCS)c1 | O=[N+]([O-])c1[c]ccc(OCS)c1 + [H] | 116.4 |

Deprotonation enthalpy

| substituent | molecule | product | deprotonation enthalpy (kcal/mol) |
| --- | --- | --- | --- |
| carboxymethyl | CS(=O)CC(=O)NCCC(=O)O | CS(=O)[CH-]C(=O)NCCC(=O)O | 343.1 |
| trifluoromethoxy | CS(=O)CC(=O)NCOC(F)(F)F | CS(=O)[CH-]C(=O)NCOC(F)(F)F | 343.3 |
| acetamido | CC(=O)NCNC(=O)CS(C)=O | CC(=O)NCNC(=O)[CH-]S(C)=O | 345.1 |
| isopropenyl | C=C(C)CNC(=O)CS(C)=O | C=C(C)CNC(=O)[CH-]S(C)=O | 351.0 |
| allyl | C=CCCNC(=O)CS(C)=O | C=CCCNC(=O)[CH-]S(C)=O | 353.4 |
| methoxycarbonyl | COC(=O)CNC(=O)CS(C)=O | COC(=O)CNC(=O)[CH-]S(C)=O | 353.5 |
| ethyl | CCCNC(=O)CS(C)=O | CCCNC(=O)[CH-]S(C)=O | 353.7 |
| H | CNC(=O)CS(C)=O | CNC(=O)[CH-]S(C)=O | 354.1 |

Loss of hydrogen from the alcohol

| substituent | molecule | product | reaction enthalpy (kcal/mol) |
| --- | --- | --- | --- |
| isopropyl | CC(C)CC(O)[SiH3] | CC(C)CC(=O)[SiH3] + [H][H] | 16.7 |
| H | CC(O)[SiH3] | CC(=O)[SiH3] + [H][H] | 17.2 |
| 4-fluorophenyl | OC([SiH3])Cc1ccc(F)cc1 | O=C([SiH3])Cc1ccc(F)cc1 + [H][H] | 18.5 |
| ethynyl | C#CCC(O)[SiH3] | C#CCC(=O)[SiH3] + [H][H] | 19.4 |
| acetyl | CC(=O)CC(O)[SiH3] | CC(=O)CC(=O)[SiH3] + [H][H] | 20.1 |
| bromo | OC([SiH3])CBr | O=C([SiH3])CBr + [H][H] | 21.1 |
| chloro | OC([SiH3])CCl | O=C([SiH3])CCl + [H][H] | 21.2 |